Computed heats of reaction (isolated molecules, 298.15 K, from a machine-learned potential, ±4 kJ/mol)

reaction: type | ΔH (kJ/mol)
C#Cc1cccc(OCc2ccccc2)c1 + O[N+](=O)[O-] → C#Cc1cccc(OCc2ccc([N+](=O)[O-])cc2)c1 + O: nitration of the aromatic ring with nitric acid | -127.2
C#Cc1cccc(OCc2ccccc2)c1 + C → C#C + Cc1cccc(OCc2ccccc2)c1: exchange of groups with methane | 33.9
NCN1CCC(c2ccccc2)C1 + O[N+](=O)[O-] → NCN1CCC(c2ccccc2[N+](=O)[O-])C1 + O: nitration of the aromatic ring with nitric acid | -119.3
NCN1CCC(c2ccccc2)C1 + ClCl → NCN1CCC(c2ccccc2)C1Cl + Cl: chlorination of a saturated carbon | -151.5
CC(=O)Nc1cncc(N(C)C)c1 + ClCl → CN(C)c1cncc(NC(=O)CCl)c1 + Cl: chlorination of a saturated carbon | -112.2
CC(=O)Nc1cncc(N(C)C)c1 + ClCl → CC(=O)Nc1cncc(N(C)C)c1Cl + Cl: chlorination of the aromatic ring | -109.7
C=COCC=CC(C)C + C=CC=C → CC(C)C=CCOC1CC=CCC1: Diels-Alder reaction with 1,3-butadiene | -154.7
C=COCC=CC(C)C + Br → C=COCC(Br)CC(C)C: addition of hydrogen bromide to the C=C bond | -71.7
CSc1cccc(C(=O)OCC(F)(F)F)c1 + O → CSc1cccc(C(=O)O)c1 + OCC(F)(F)F: hydrolysis of the C(=O)-O bond | 8.1
CSc1cccc(C(=O)OCC(F)(F)F)c1 + ClCl → CSc1cccc(C(=O)OC(Cl)C(F)(F)F)c1 + Cl: chlorination of a saturated carbon | -107.7
O=C(O)N([SiH3])c1ccc(C(F)(F)F)cc1 + ClCl → O=C(O)N([SiH3])c1ccc(C(F)(F)F)c(Cl)c1 + Cl: chlorination of the aromatic ring | -107.9
O=C(O)N([SiH3])c1ccc(C(F)(F)F)cc1 + O[N+](=O)[O-] → O=C(O)N([SiH3])c1ccc(C(F)(F)F)cc1[N+](=O)[O-] + O: nitration of the aromatic ring with nitric acid | -104.7
O=C(O)c1ccccc1NCc1nccnn1 + C → CNc1ccccc1C(=O)O + Cc1nccnn1: exchange of groups with methane | 10.6
O=C(O)c1ccccc1NCc1nccnn1 + ClCl → O=C(O)c1c(Cl)cccc1NCc1nccnn1 + Cl: chlorination of the aromatic ring | -93.8
C#CC=NOC(=O)CC#C + C → C#CC=NOC=O + C#CCC: exchange of groups with methane | 19.9
C#CC=NOC(=O)CC#C + ClCl → C#CC=NOC(=O)C(Cl)C#C + Cl: chlorination of a saturated carbon | -91.6
CC(=O)Nc1cncc(C(NO)c2ccnnc2)c1 + ClCl → O=C(CCl)Nc1cncc(C(NO)c2ccnnc2)c1 + Cl: chlorination of a saturated carbon | -109.0
CC(=O)Nc1cncc(C(NO)c2ccnnc2)c1 + ClCl → CC(=O)Nc1cncc(C(NO)c2cnncc2Cl)c1 + Cl: chlorination of the aromatic ring | -112.6
OB(O)C1OCC2SCCC21 + ClCl → OB(O)C1OCC2(Cl)SCCC12 + Cl: chlorination of a saturated carbon | -121.2
OB(O)C1OCC2SCCC21 + OO → O=S1CCC2C(B(O)O)OCC21 + O: oxidation of the sulfur atom with hydrogen peroxide | -215.6